Isomers of C15H24N4O3S (computed, isolated molecules, 298.15 K, ±4 kJ/mol):

isomer: ΔH relative to the lowest isomer listed (kJ/mol)
- CC(C)(C)[C@]1(Sc2cnnc(CO)c2)CCCN[C@H]([N+](=O)[O-])C1: 396
- CO[C@H]1[C@@H](NCOc2cncnc2)COC[C@@H]1NCC1CSC1: 251
- NS(=O)(=O)c1n[nH]cc1/C=C/[C@]12CCCC[C@@H]1OCNCCC2: 150
- CS[C@H]1CC[C@H]2CCCCC[C@@]2(Oc2nnn(C(=O)O)n2)CC1: 104
- C=C[C@H]1[C@H](C)COCS[C@H]1[C@](N)(CCC(=O)O)Nc1c[nH]cn1: 57
- CC(=O)Nc1ccnc(NS(=O)(=O)[C@H]2CCNC2)c1C(C)(C)C: 17
- C=C(C)C[C@H](C)c1nc(N(C)CNC(C)=O)ncc1S(C)(=O)=O: 0